Calculated bonds broken and formed (gas phase, 298.15 K, bond dissociation enthalpies in kcal/mol, machine-learned potential, ±0.5 kcal/mol):

CC1CC1OC(F)(F)F + N -> NCC1CC1OC(F)(F)F + [H][H]
Broken: C-H in CC1CC1OC(F)(F)F 99.1, N-H in N 107.2
Formed: C-N in NCC1CC1OC(F)(F)F 83.4, H-H in [H][H] 104.1
ΔH = 206.3 - 187.5 = 18.8 kcal/mol

C=CN1CCC(C#N)CC1 + S -> N#CC1CCN(S)CC1 + C=C
Broken: N-C in C=CN1CCC(C#N)CC1 97.1, S-H in S 90.9
Formed: N-S in N#CC1CCN(S)CC1 63.3, C-H in C=C 110.5
ΔH = 188.0 - 173.8 = 14.2 kcal/mol

COC1CC(C(F)(F)F)C(=O)O1 + CCl -> CC(F)(F)F + COC1CC(Cl)C(=O)O1
Broken: C-C in COC1CC(C(F)(F)F)C(=O)O1 91.8, C-Cl in CCl 83.6
Formed: C-C in CC(F)(F)F 102.9, C-Cl in COC1CC(Cl)C(=O)O1 75.4
ΔH = 175.4 - 178.3 = -2.9 kcal/mol